Computed geometry (isolated molecules, Å, at the energy minimum)

**O=C(O)c1cnc2c(n1)CCCCC2, C10H12N2O2**

26
O=C(O)c1cnc2c(n1)CCCCC2 C10H12N2O2
O -2.623 -1.920 -3.013
C -0.704 1.536 -0.137
H -1.401 1.814 -0.924
H -0.485 -3.715 -0.157
N -1.309 -0.600 -1.088
H 1.030 2.805 1.647
H -1.117 1.894 0.811
C -1.972 -2.700 -2.140
C 1.995 0.909 1.407
H 2.685 1.085 2.234
H 2.442 2.845 0.613
C 0.851 0.031 1.927
H -3.048 -2.526 -3.633
O -1.973 -3.904 -2.199
C -0.521 -2.635 -0.136
C 1.554 2.259 0.855
H 0.166 0.651 2.513
C -0.647 0.037 -0.127
C 0.088 -0.674 0.845
N 0.147 -2.005 0.834
H 1.167 1.697 -1.193
C -1.244 -1.935 -1.088
H 1.241 -0.741 2.586
C 0.653 2.206 -0.374
H 0.471 3.228 -0.708
H 2.555 0.357 0.647

Rotational constants (GHz): 1.630, 0.413, 0.346

**CS(=O)(=O)C#[N+][O-], C2H3NO3S**

10
CS(=O)(=O)C#[N+][O-] C2H3NO3S
C -1.145 -0.528 -0.077
O 0.219 1.059 -1.545
O -3.411 -1.083 -0.450
H 2.312 0.551 0.331
H 1.327 -0.521 1.370
H 1.674 -0.982 -0.335
O -0.258 1.701 0.803
C 1.493 -0.165 0.358
N -2.284 -0.749 -0.284
S 0.073 0.717 -0.171

Rotational constants (GHz): 4.768, 1.367, 1.352

**C=C[C@H](O/C=C\Cl)[N+](=O)[O-], C5H6ClNO3**

16
C=C[C@H](O/C=C\Cl)[N+](=O)[O-] C5H6ClNO3
H 0.106 0.486 1.258
Cl 2.820 -1.403 -2.270
H 1.011 -1.731 0.913
O -1.673 -1.606 -0.220
C 2.314 -1.931 -0.720
H -1.135 1.343 -1.434
C -0.888 1.468 -0.389
H 2.853 -2.765 -0.304
C -0.302 0.269 0.271
N -1.453 -0.716 0.576
H -0.854 2.706 1.313
O 0.607 -0.319 -0.583
C 1.311 -1.364 -0.059
O -2.063 -0.494 1.608
H -1.548 3.454 -0.227
C -1.106 2.603 0.267

Rotational constants (GHz): 2.003, 0.598, 0.504

**CN(C)c1c(/N=N/c2ncno2)cc(N)cc1Nc1ccccc1, C16H17N7O**

41
CN(C)c1c(/N=N/c2ncno2)cc(N)cc1Nc1ccccc1 C16H17N7O
N -0.114 6.013 2.748
H 1.873 2.645 1.039
C 0.873 -3.041 -0.722
C 2.089 -5.052 -1.297
H 0.911 -6.833 -1.560
C -1.233 6.520 2.312
C -0.034 -0.716 -0.577
N -3.133 -0.005 -2.456
H 1.712 -1.343 0.140
H 3.028 -5.540 -1.515
H 0.503 1.371 2.764
C -1.882 1.376 -0.918
N -0.570 2.673 0.717
N 0.920 -1.688 -0.384
H 2.387 1.747 -0.404
C 1.008 0.478 2.381
H -1.562 7.493 2.635
N -1.932 5.735 1.435
H -3.545 0.843 -2.806
C 2.232 1.681 0.671
C -1.162 4.693 1.362
N -1.436 3.575 0.569
H 2.996 -3.127 -1.008
C -0.315 -3.776 -0.728
H 3.189 1.458 1.143
C -1.113 -0.848 -1.447
H -1.234 -1.758 -2.017
H -1.247 -3.300 -0.462
C 0.902 -5.778 -1.325
H 1.939 0.340 2.932
O -0.056 4.771 2.110
H -2.986 -0.678 -3.189
C 2.075 -3.695 -1.009
C 0.158 0.501 0.122
H -1.221 -5.687 -1.033
N 1.311 0.585 0.958
C -0.294 -5.132 -1.036
H 0.374 -0.391 2.551
H -2.590 2.186 -1.014
C -0.789 1.514 -0.057
C -2.035 0.191 -1.620

Rotational constants (GHz): 0.590, 0.107, 0.094